Reaction thermochemistry, calculated (gas phase, 298.15 K, from a machine-learned potential, ±0.7 kcal/mol):

{"reaction": "N#CCNC(=O)c1cccc(C(N)=O)c1 + methane (C) -> Cc1cccc(C(=O)NCC#N)c1 + formamide (NC=O)", "type": "exchange of groups with methane", "delta_h_kcal_per_mol": 8.1}
{"reaction": "N#CCNC(=O)c1cccc(C(N)=O)c1 + chlorine (ClCl) -> N#CCNC(=O)c1ccc(Cl)c(C(N)=O)c1 + hydrogen chloride (Cl)", "type": "chlorination of the aromatic ring", "delta_h_kcal_per_mol": -26.7}
{"reaction": "N#CCNC(=O)c1cccc(C(N)=O)c1 + nitric acid (O[N+](=O)[O-]) -> N#CCNC(=O)c1ccc([N+](=O)[O-])c(C(N)=O)c1 + water (O)", "type": "nitration of the aromatic ring with nitric acid", "delta_h_kcal_per_mol": -23.0}
{"reaction": "N#CCNC(=O)c1cccc(C(N)=O)c1 + water (O) -> NC(=O)CNC(=O)c1cccc(C(N)=O)c1", "type": "addition of water to the C≡N bond", "delta_h_kcal_per_mol": -22.9}
{"reaction": "N#CCNC(=O)c1cccc(C(N)=O)c1 + chlorine (ClCl) -> N#CCNC(=O)c1cc(Cl)cc(C(N)=O)c1 + hydrogen chloride (Cl)", "type": "chlorination of the aromatic ring", "delta_h_kcal_per_mol": -28.2}
{"reaction": "N#CCNC(=O)c1cccc(C(N)=O)c1 + chlorine (ClCl) -> N#CC(Cl)NC(=O)c1cccc(C(N)=O)c1 + hydrogen chloride (Cl)", "type": "chlorination of a saturated carbon", "delta_h_kcal_per_mol": -25.0}
{"reaction": "N#CCNC(=O)c1cccc(C(N)=O)c1 + nitric acid (O[N+](=O)[O-]) -> N#CCNC(=O)c1cc(C(N)=O)cc([N+](=O)[O-])c1 + water (O)", "type": "nitration of the aromatic ring with nitric acid", "delta_h_kcal_per_mol": -27.8}
{"reaction": "N#CCNC(=O)c1cccc(C(N)=O)c1 + water (O) -> ammonia (N) + N#CCNC(=O)c1cccc(C(=O)O)c1", "type": "hydrolysis of the C(=O)-N bond", "delta_h_kcal_per_mol": 0.3}
{"reaction": "CC(=O)c1nccc(C#N)n1 + methanol (CO) -> COC(C)(O)c1nccc(C#N)n1", "type": "addition of methanol to the carbonyl group", "delta_h_kcal_per_mol": -12.3}
{"reaction": "CC(=O)c1nccc(C#N)n1 + chlorine (ClCl) -> CC(=O)c1nc(Cl)cc(C#N)n1 + hydrogen chloride (Cl)", "type": "chlorination of the aromatic ring", "delta_h_kcal_per_mol": -29.4}
{"reaction": "CC(=O)c1nccc(C#N)n1 + hydroxylamine (NO) -> CC(=NO)c1nccc(C#N)n1 + water (O)", "type": "oxime formation", "delta_h_kcal_per_mol": -13.2}
{"reaction": "CC(=O)c1nccc(C#N)n1 + methane (C) -> acetaldehyde (CC=O) + Cc1nccc(C#N)n1", "type": "exchange of groups with methane", "delta_h_kcal_per_mol": 2.6}
{"reaction": "CC(=O)c1nccc(C#N)n1 + water (O) -> CC(=O)c1nccc(C(N)=O)n1", "type": "addition of water to the C≡N bond", "delta_h_kcal_per_mol": -27.3}
{"reaction": "CC(=O)c1nccc(C#N)n1 + nitric acid (O[N+](=O)[O-]) -> CC(=O)c1ncc([N+](=O)[O-])c(C#N)n1 + water (O)", "type": "nitration of the aromatic ring with nitric acid", "delta_h_kcal_per_mol": -19.0}
{"reaction": "CC(=O)c1nccc(C#N)n1 + chlorine (ClCl) -> CC(=O)c1ncc(Cl)c(C#N)n1 + hydrogen chloride (Cl)", "type": "chlorination of the aromatic ring", "delta_h_kcal_per_mol": -25.8}
{"reaction": "CC(=O)c1nccc(C#N)n1 + methylamine (CN) -> CN=C(C)c1nccc(C#N)n1 + water (O)", "type": "imine formation with methylamine", "delta_h_kcal_per_mol": -2.3}
{"reaction": "CCC(=O)CC(C)=O + methylamine (CN) -> CCC(CC(C)=O)=NC + water (O)", "type": "imine formation with methylamine", "delta_h_kcal_per_mol": 0.4}
{"reaction": "CCC(=O)CC(C)=O + hydrogen cyanide (C#N) -> CCC(=O)CC(C)(O)C#N", "type": "addition of hydrogen cyanide to the carbonyl group", "delta_h_kcal_per_mol": -13.1}
{"reaction": "CCC(=O)CC(C)=O + hydroxylamine (NO) -> CCC(=O)CC(C)=NO + water (O)", "type": "oxime formation", "delta_h_kcal_per_mol": -11.1}
{"reaction": "CCC(=O)CC(C)=O + chlorine (ClCl) -> CCC(=O)C(Cl)C(C)=O + hydrogen chloride (Cl)", "type": "chlorination of a saturated carbon", "delta_h_kcal_per_mol": -24.7}
{"reaction": "CCC(=O)CC(C)=O + hydrogen cyanide (C#N) -> CCC(O)(C#N)CC(C)=O", "type": "addition of hydrogen cyanide to the carbonyl group", "delta_h_kcal_per_mol": -13.1}
{"reaction": "CCC(=O)CC(C)=O + water (O) -> CCC(=O)CC(C)(O)O", "type": "hydration of the carbonyl group", "delta_h_kcal_per_mol": -8.5}
{"reaction": "CCC(=O)CC(C)=O + methanol (CO) -> CCC(O)(CC(C)=O)OC", "type": "addition of methanol to the carbonyl group", "delta_h_kcal_per_mol": -8.8}
{"reaction": "CCC(=O)CC(C)=O + hydroxylamine (NO) -> CCC(CC(C)=O)=NO + water (O)", "type": "oxime formation", "delta_h_kcal_per_mol": -10.3}
{"reaction": "2-aminomethylpyridine (NCc1ccccn1) + chlorine (ClCl) -> NCc1ncccc1Cl + hydrogen chloride (Cl)", "type": "chlorination of the aromatic ring", "delta_h_kcal_per_mol": -28.9}
{"reaction": "2-aminomethylpyridine (NCc1ccccn1) + chlorine (ClCl) -> NC(Cl)c1ccccn1 + hydrogen chloride (Cl)", "type": "chlorination of a saturated carbon", "delta_h_kcal_per_mol": -35.1}
{"reaction": "2-aminomethylpyridine (NCc1ccccn1) + nitric acid (O[N+](=O)[O-]) -> NCc1ncccc1[N+](=O)[O-] + water (O)", "type": "nitration of the aromatic ring with nitric acid", "delta_h_kcal_per_mol": -26.8}
{"reaction": "2-aminomethylpyridine (NCc1ccccn1) + nitric acid (O[N+](=O)[O-]) -> NCc1cccc([N+](=O)[O-])n1 + water (O)", "type": "nitration of the aromatic ring with nitric acid", "delta_h_kcal_per_mol": -29.5}
{"reaction": "2-aminomethylpyridine (NCc1ccccn1) + chlorine (ClCl) -> NCc1cc(Cl)ccn1 + hydrogen chloride (Cl)", "type": "chlorination of the aromatic ring", "delta_h_kcal_per_mol": -29.7}
{"reaction": "c1c(C2CC2)noc1C1CC1 + hydrogen ([H][H]) -> CC(C)c1cc(C2CC2)no1", "type": "opening of the three-membered ring with hydrogen", "delta_h_kcal_per_mol": -37.7}
{"reaction": "c1c(C2CC2)noc1C1CC1 + chlorine (ClCl) -> ClC1CC1c1cc(C2CC2)on1 + hydrogen chloride (Cl)", "type": "chlorination of a saturated carbon", "delta_h_kcal_per_mol": -28.1}
{"reaction": "c1c(C2CC2)noc1C1CC1 + hydrogen ([H][H]) -> CCCc1cc(C2CC2)no1", "type": "opening of the three-membered ring with hydrogen", "delta_h_kcal_per_mol": -36.7}
{"reaction": "c1c(C2CC2)noc1C1CC1 + chlorine (ClCl) -> ClC1(c2cc(C3CC3)no2)CC1 + hydrogen chloride (Cl)", "type": "chlorination of a saturated carbon", "delta_h_kcal_per_mol": -26.0}
{"reaction": "c1c(C2CC2)noc1C1CC1 + chlorine (ClCl) -> Clc1c(C2CC2)noc1C1CC1 + hydrogen chloride (Cl)", "type": "chlorination of the aromatic ring", "delta_h_kcal_per_mol": -25.8}
{"reaction": "c1c(C2CC2)noc1C1CC1 + nitric acid (O[N+](=O)[O-]) -> O=[N+]([O-])c1c(C2CC2)noc1C1CC1 + water (O)", "type": "nitration of the aromatic ring with nitric acid", "delta_h_kcal_per_mol": -27.5}
{"reaction": "COC1CCCC(c2ccccc2)C1 + chlorine (ClCl) -> COC1CCCC(c2cccc(Cl)c2)C1 + hydrogen chloride (Cl)", "type": "chlorination of the aromatic ring", "delta_h_kcal_per_mol": -29.8}
{"reaction": "COC1CCCC(c2ccccc2)C1 + chlorine (ClCl) -> COC1CCC(Cl)C(c2ccccc2)C1 + hydrogen chloride (Cl)", "type": "chlorination of a saturated carbon", "delta_h_kcal_per_mol": -31.8}
{"reaction": "COC1CCCC(c2ccccc2)C1 + chlorine (ClCl) -> ClCOC1CCCC(c2ccccc2)C1 + hydrogen chloride (Cl)", "type": "chlorination of a saturated carbon", "delta_h_kcal_per_mol": -33.0}
{"reaction": "COC1CCCC(c2ccccc2)C1 + nitric acid (O[N+](=O)[O-]) -> COC1CCCC(c2ccccc2[N+](=O)[O-])C1 + water (O)", "type": "nitration of the aromatic ring with nitric acid", "delta_h_kcal_per_mol": -27.9}
{"reaction": "COC1CCCC(c2ccccc2)C1 + chlorine (ClCl) -> COC1CCCC(c2ccccc2Cl)C1 + hydrogen chloride (Cl)", "type": "chlorination of the aromatic ring", "delta_h_kcal_per_mol": -29.9}
{"reaction": "COC1CCCC(c2ccccc2)C1 + nitric acid (O[N+](=O)[O-]) -> COC1CCCC(c2cccc([N+](=O)[O-])c2)C1 + water (O)", "type": "nitration of the aromatic ring with nitric acid", "delta_h_kcal_per_mol": -31.5}
{"reaction": "CNNc1ccccn1 + nitric acid (O[N+](=O)[O-]) -> CNNc1ncccc1[N+](=O)[O-] + water (O)", "type": "nitration of the aromatic ring with nitric acid", "delta_h_kcal_per_mol": -30.4}
{"reaction": "CNNc1ccccn1 + chlorine (ClCl) -> CNNc1cc(Cl)ccn1 + hydrogen chloride (Cl)", "type": "chlorination of the aromatic ring", "delta_h_kcal_per_mol": -29.9}
{"reaction": "CNNc1ccccn1 + chlorine (ClCl) -> CNNc1ccc(Cl)cn1 + hydrogen chloride (Cl)", "type": "chlorination of the aromatic ring", "delta_h_kcal_per_mol": -28.4}
{"reaction": "CNNc1ccccn1 + chlorine (ClCl) -> ClCNNc1ccccn1 + hydrogen chloride (Cl)", "type": "chlorination of a saturated carbon", "delta_h_kcal_per_mol": -32.8}
{"reaction": "CNNc1ccccn1 + nitric acid (O[N+](=O)[O-]) -> CNNc1cc([N+](=O)[O-])ccn1 + water (O)", "type": "nitration of the aromatic ring with nitric acid", "delta_h_kcal_per_mol": -28.6}
{"reaction": "CCNS(=O)(=O)CC(N)=O + methane (C) -> CCNS(=O)(=O)CC + formamide (NC=O)", "type": "exchange of groups with methane", "delta_h_kcal_per_mol": 7.6}
{"reaction": "CCNS(=O)(=O)CC(N)=O + water (O) -> CCNS(=O)(=O)CC(=O)O + ammonia (N)", "type": "hydrolysis of the C(=O)-N bond", "delta_h_kcal_per_mol": 3.4}
{"reaction": "CCNS(=O)(=O)CC(N)=O + chlorine (ClCl) -> CC(Cl)NS(=O)(=O)CC(N)=O + hydrogen chloride (Cl)", "type": "chlorination of a saturated carbon", "delta_h_kcal_per_mol": -31.1}
{"reaction": "CCNS(=O)(=O)CC(N)=O + chlorine (ClCl) -> CCNS(=O)(=O)C(Cl)C(N)=O + hydrogen chloride (Cl)", "type": "chlorination of a saturated carbon", "delta_h_kcal_per_mol": -23.6}
{"reaction": "NC(C(=O)O)C(=O)OCC=O + chlorine (ClCl) -> NC(Cl)(C(=O)O)C(=O)OCC=O + hydrogen chloride (Cl)", "type": "chlorination of a saturated carbon", "delta_h_kcal_per_mol": -24.4}
{"reaction": "NC(C(=O)O)C(=O)OCC=O + methane (C) -> CC(N)C(=O)OCC=O + formic acid (O=CO)", "type": "exchange of groups with methane", "delta_h_kcal_per_mol": 6.1}
{"reaction": "NC(C(=O)O)C(=O)OCC=O + water (O) -> NC(C(=O)O)C(=O)OCC(O)O", "type": "hydration of the carbonyl group", "delta_h_kcal_per_mol": -8.1}
{"reaction": "NC(C(=O)O)C(=O)OCC=O + chlorine (ClCl) -> NC(C(=O)O)C(=O)OC(Cl)C=O + hydrogen chloride (Cl)", "type": "chlorination of a saturated carbon", "delta_h_kcal_per_mol": -24.9}
{"reaction": "NC(C(=O)O)C(=O)OCC=O + methane (C) -> acetaldehyde (CC=O) + COC(=O)C(N)C(=O)O", "type": "exchange of groups with methane", "delta_h_kcal_per_mol": 2.0}
{"reaction": "NC(C(=O)O)C(=O)OCC=O + hydrogen peroxide (OO) -> NC(C(=O)O)C(=O)OCC(=O)O + water (O)", "type": "oxidation of the C(=O)-H group with hydrogen peroxide", "delta_h_kcal_per_mol": -88.8}
{"reaction": "NC(C(=O)O)C(=O)OCC=O -> NCC(=O)OCC=O + carbon dioxide (O=C=O)", "type": "loss of carbon dioxide", "delta_h_kcal_per_mol": -7.8}
{"reaction": "NC(C(=O)O)C(=O)OCC=O + hydrogen ([H][H]) -> NC(C(=O)O)C(=O)OCCO", "type": "hydrogenation of the C=O bond", "delta_h_kcal_per_mol": -22.7}
{"reaction": "CC(=O)COC(=O)CS(C)(=O)=O + water (O) -> CC(O)(O)COC(=O)CS(C)(=O)=O", "type": "hydration of the carbonyl group", "delta_h_kcal_per_mol": -9.8}
{"reaction": "CC(=O)COC(=O)CS(C)(=O)=O + hydrogen cyanide (C#N) -> CC(O)(C#N)COC(=O)CS(C)(=O)=O", "type": "addition of hydrogen cyanide to the carbonyl group", "delta_h_kcal_per_mol": -10.8}
{"reaction": "CC(=O)COC(=O)CS(C)(=O)=O + chlorine (ClCl) -> CS(=O)(=O)CC(=O)OCC(=O)CCl + hydrogen chloride (Cl)", "type": "chlorination of a saturated carbon", "delta_h_kcal_per_mol": -24.5}
{"reaction": "CC(=O)COC(=O)CS(C)(=O)=O + methane (C) -> acetone (CC(C)=O) + COC(=O)CS(C)(=O)=O", "type": "exchange of groups with methane", "delta_h_kcal_per_mol": 2.8}
{"reaction": "CC(=O)COC(=O)CS(C)(=O)=O + chlorine (ClCl) -> CC(=O)C(Cl)OC(=O)CS(C)(=O)=O + hydrogen chloride (Cl)", "type": "chlorination of a saturated carbon", "delta_h_kcal_per_mol": -26.0}
{"reaction": "CC(=O)COC(=O)CS(C)(=O)=O + water (O) -> CC(=O)CO + CS(=O)(=O)CC(=O)O", "type": "hydrolysis of the C(=O)-O bond", "delta_h_kcal_per_mol": 1.8}
{"reaction": "CC(=O)COC(=O)CS(C)(=O)=O + hydrogen ([H][H]) -> CC(O)COC(=O)CS(C)(=O)=O", "type": "hydrogenation of the C=O bond", "delta_h_kcal_per_mol": -18.9}
{"reaction": "CC(=O)COC(=O)CS(C)(=O)=O + methanol (CO) -> COC(C)(O)COC(=O)CS(C)(=O)=O", "type": "addition of methanol to the carbonyl group", "delta_h_kcal_per_mol": -9.4}